Enthalpies of homolysis of CSc1cccc(OCCl)c1, computed (isolated molecules, 298.15 K, ±0.5 kcal/mol):

bond: radicals formed | enthalpy of homolysis (kcal/mol)
C-S: [CH3] + [S]c1cccc(OCCl)c1 | 67.7
C-S: C[S] + ClCOc1c[c]ccc1 | 86.5
C-O: CSc1c[c]ccc1 + [O]CCl | 100.0
C-O: CSc1cccc([O])c1 + [CH2]Cl | 64.8
C-Cl: [CH2]Oc1cccc(SC)c1 + [Cl] | 82.7
C-H: [CH2]Sc1cccc(OCCl)c1 + [H] | 94.2
C-H: CSc1[c]ccc(OCCl)c1 + [H] | 113.4
C-H: CSc1c[c]cc(OCCl)c1 + [H] | 112.7
C-H: CSc1cc[c]c(OCCl)c1 + [H] | 113.7
C-H: CSc1cccc(O[CH]Cl)c1 + [H] | 96.8
C-H: CSc1[c]c(OCCl)ccc1 + [H] | 112.1